Computed conformers (isolated molecules, atoms numbered as in the SMILES, hydrogens last, ±0.1 kcal/mol):

CCC/C=C\c1ccc(Cl)cc1

conformer  shape                                                  ΔE (kcal/mol)
1          C1-C2-C3-C4 179°; C2-C3-C4-C5 109°; C4-C5-C6-C7 141°   0.00
2          C1-C2-C3-C4 179°; C2-C3-C4-C5 137°; C4-C5-C6-C7 -144°  0.11
3          C1-C2-C3-C4 -64°; C2-C3-C4-C5 134°; C4-C5-C6-C7 -140°  0.16
4          C1-C2-C3-C4 61°; C2-C3-C4-C5 107°; C4-C5-C6-C7 142°    0.58

COc1cc(/N=C\[C@@]2(S)CCNC2)c2cc(C(C)=O)nnc2c1

conformer  shape                                                                                           ΔE (kcal/mol)
1          C1-O2-C3-C4 180°; C4-C5-N6-C7 -83°; N6-C7-C8-S9 98°; C7-C8-S9-H29 -71°; C15-C16-C17-C18 176°    0.00
2          C1-O2-C3-C4 -180°; C4-C5-N6-C7 72°; N6-C7-C8-S9 -95°; C7-C8-S9-H29 -60°; C15-C16-C17-C18 -180°  0.49
3          C1-O2-C3-C4 180°; C4-C5-N6-C7 77°; N6-C7-C8-S9 48°; C7-C8-S9-H29 -73°; C15-C16-C17-C18 -180°    1.03
4          C1-O2-C3-C4 179°; C4-C5-N6-C7 -79°; N6-C7-C8-S9 -41°; C7-C8-S9-H29 -62°; C15-C16-C17-C18 175°   2.33

CCCC(=O)/N=C/COC

conformer  shape                                                                                      ΔE (kcal/mol)
1          C1-C2-C3-C4 70°; C2-C3-C4-O5 13°; C3-C4-N6-C7 132°; N6-C7-C8-O9 146°; C7-C8-O9-C10 177°    0.00
2          C1-C2-C3-C4 -71°; C2-C3-C4-O5 -11°; C3-C4-N6-C7 120°; N6-C7-C8-O9 -141°; C7-C8-O9-C10 70°  0.14
3          C1-C2-C3-C4 -178°; C2-C3-C4-O5 7°; C3-C4-N6-C7 135°; N6-C7-C8-O9 152°; C7-C8-O9-C10 179°   0.15
4          C1-C2-C3-C4 -61°; C2-C3-C4-O5 127°; C3-C4-N6-C7 131°; N6-C7-C8-O9 145°; C7-C8-O9-C10 178°  0.31
5          C1-C2-C3-C4 -179°; C2-C3-C4-O5 9°; C3-C4-N6-C7 133°; N6-C7-C8-O9 139°; C7-C8-O9-C10 -71°   0.39

CCCC(=O)/N=C\COC

conformer  shape                                                                                        ΔE (kcal/mol)
1          C1-C2-C3-C4 -71°; C2-C3-C4-O5 -9°; C3-C4-N6-C7 -111°; N6-C7-C8-O9 31°; C7-C8-O9-C10 -162°    0.00
2          C1-C2-C3-C4 -72°; C2-C3-C4-O5 -7°; C3-C4-N6-C7 116°; N6-C7-C8-O9 -158°; C7-C8-O9-C10 -176°   0.60
3          C1-C2-C3-C4 180°; C2-C3-C4-O5 5°; C3-C4-N6-C7 117°; N6-C7-C8-O9 -160°; C7-C8-O9-C10 -177°    0.61
4          C1-C2-C3-C4 63°; C2-C3-C4-O5 -136°; C3-C4-N6-C7 -135°; N6-C7-C8-O9 154°; C7-C8-O9-C10 178°   0.98
5          C1-C2-C3-C4 179°; C2-C3-C4-O5 116°; C3-C4-N6-C7 122°; N6-C7-C8-O9 -158°; C7-C8-O9-C10 -178°  1.06

O[C@@H](c1ccccc1)[C@@H]1CC[C@@H]2CCC[C@@H]2CS1

conformer  shape                                                      ΔE (kcal/mol)
1          H19-O1-C2-C3 -165°; O1-C2-C3-C4 43°; O1-C2-C9-C10 -174°    0.00
2          H19-O1-C2-C3 -167°; O1-C2-C3-C4 45°; O1-C2-C9-C10 -176°    0.42
3          H19-O1-C2-C3 -172°; O1-C2-C3-C4 -134°; O1-C2-C9-C10 -178°  0.44
4          H19-O1-C2-C3 -71°; O1-C2-C3-C4 -170°; O1-C2-C9-C10 72°     1.88
5          H19-O1-C2-C3 -78°; O1-C2-C3-C4 -168°; O1-C2-C9-C10 62°     2.16

O[C@@H](c1ccccc1)[C@@H]1CC[C@@H]2CCC[C@H]2CS1

conformer  shape                                                    ΔE (kcal/mol)
1          H19-O1-C2-C3 -167°; O1-C2-C3-C4 46°; O1-C2-C9-C10 -176°  0.00
2          H19-O1-C2-C3 -67°; O1-C2-C3-C4 -171°; O1-C2-C9-C10 71°   2.97
3          H19-O1-C2-C3 -76°; O1-C2-C3-C4 12°; O1-C2-C9-C10 65°     3.42
4          H19-O1-C2-C3 -176°; O1-C2-C3-C4 49°; O1-C2-C9-C10 178°   3.56